Calculated enthalpies of homolysis (gas phase, 298.15 K, ±0.5 kcal/mol):

CC(=O)N1CCC(C(C)(C)C)CC1

| bond | radicals formed | enthalpy of homolysis (kcal/mol) |
| --- | --- | --- |
| C-C | methyl radical ([CH3]) + CC(C)(C)C1CCN([C]=O)CC1 | 85.7 |
| C-N | acetyl radical (C[C]=O) + CC(C)(C)C1CC[N]CC1 | 91.5 |
| C-C | CC(=O)N1CC[CH]CC1 + tert-butyl radical (C[C](C)C) | 83.6 |
| C-C | C[C](C)C1CCN(C(C)=O)CC1 + methyl radical ([CH3]) | 85.8 |
| C-H | [CH2]C(=O)N1CCC(C(C)(C)C)CC1 + hydrogen atom ([H]) | 99.0 |
| C-H | CC(=O)N1[CH]CC(C(C)(C)C)CC1 + hydrogen atom ([H]) | 92.1 |
| C-H | CC(=O)N1C[CH]C(C(C)(C)C)CC1 + hydrogen atom ([H]) | 99.7 |
| C-H | CC(=O)N1CC[C](C(C)(C)C)CC1 + hydrogen atom ([H]) | 97.5 |
| C-H | [CH2]C(C)(C)C1CCN(C(C)=O)CC1 + hydrogen atom ([H]) | 101.6 |

c1cc2ccc(C3CC3)cc2o1

| bond | radicals formed | enthalpy of homolysis (kcal/mol) |
| --- | --- | --- |
| C-C | [c]1ccc2ccoc2c1 + [CH]1CC1 | 112.6 |
| C-H | [c]1cc2ccc(C3CC3)cc2o1 + hydrogen atom ([H]) | 119.4 |
| C-H | [c]1coc2cc(C3CC3)ccc12 + hydrogen atom ([H]) | 120.0 |
| C-H | [c]1cc(C2CC2)cc2occc12 + hydrogen atom ([H]) | 113.2 |
| C-H | [c]1cc2ccoc2cc1C1CC1 + hydrogen atom ([H]) | 112.6 |
| C-H | c1cc2ccc([C]3CC3)cc2o1 + hydrogen atom ([H]) | 96.8 |
| C-H | [CH]1CC1c1ccc2ccoc2c1 + hydrogen atom ([H]) | 108.1 |
| C-H | [c]1c(C2CC2)ccc2ccoc12 + hydrogen atom ([H]) | 114.6 |

CCCC=CS(C)=O

| bond | radicals formed | enthalpy of homolysis (kcal/mol) |
| --- | --- | --- |
| C-C | methyl radical ([CH3]) + [CH2]CC=CS(C)=O | 90.2 |
| C-C | ethyl radical ([CH2]C) + [CH2]C=CS(C)=O | 74.3 |
| C-C | [CH2]CC + [CH]=CS(C)=O | 101.0 |
| C-S | [CH]=CCCC + C[S]=O | 65.3 |
| C-S | CCCC=C[S]=O + methyl radical ([CH3]) | 51.0 |
| C-H | [CH2]CCC=CS(C)=O + hydrogen atom ([H]) | 101.5 |
| C-H | C[CH]CC=CS(C)=O + hydrogen atom ([H]) | 99.3 |
| C-H | CC[CH]C=CS(C)=O + hydrogen atom ([H]) | 85.2 |
| C-H | CCC[C]=CS(C)=O + hydrogen atom ([H]) | 107.7 |
| C-H | CCCC=[C]S(C)=O + hydrogen atom ([H]) | 108.6 |
| C-H | [CH2]S(=O)C=CCCC + hydrogen atom ([H]) | 102.1 |

CC(=O)OCCC(C)c1ccccc1

| bond | radicals formed | enthalpy of homolysis (kcal/mol) |
| --- | --- | --- |
| C-C | methyl radical ([CH3]) + CC(CCO[C]=O)c1ccccc1 | 94.0 |
| C-O | acetyl radical (C[C]=O) + CC(CC[O])c1ccccc1 | 100.3 |
| C-O | CC([O])=O + [CH2]CC(C)c1ccccc1 | 90.1 |
| C-C | [CH2]OC(C)=O + [CH2]C(C)c1ccccc1 | 90.7 |
| C-C | [CH2]COC(C)=O + C[CH]c1ccccc1 | 78.4 |
| C-C | CC(=O)OCC[CH]c1ccccc1 + methyl radical ([CH3]) | 77.2 |
| C-C | C[CH]CCOC(C)=O + phenyl radical ([c]1ccccc1) | 102.2 |
| C-H | [CH2]C(=O)OCCC(C)c1ccccc1 + hydrogen atom ([H]) | 98.7 |
| C-H | CC(=O)O[CH]CC(C)c1ccccc1 + hydrogen atom ([H]) | 97.7 |
| C-H | CC(=O)OC[CH]C(C)c1ccccc1 + hydrogen atom ([H]) | 99.1 |
| C-H | C[C](CCOC(C)=O)c1ccccc1 + hydrogen atom ([H]) | 86.3 |
| C-H | [CH2]C(CCOC(C)=O)c1ccccc1 + hydrogen atom ([H]) | 101.8 |
| C-H | CC(=O)OCCC(C)c1[c]cccc1 + hydrogen atom ([H]) | 112.3 |
| C-H | CC(=O)OCCC(C)c1c[c]ccc1 + hydrogen atom ([H]) | 112.4 |
| C-H | CC(=O)OCCC(C)c1cc[c]cc1 + hydrogen atom ([H]) | 112.9 |

C=C(C)C=CC(=O)CN(C)C

| bond | radicals formed | enthalpy of homolysis (kcal/mol) |
| --- | --- | --- |
| C-C | C=[C]C=CC(=O)CN(C)C + methyl radical ([CH3]) | 91.1 |
| C-C | C=[C]C + [CH]=CC(=O)CN(C)C | 114.8 |
| C-C | [CH]=CC(=C)C + CN(C)C[C]=O | 96.0 |
| C-C | C=C(C)C=C[C]=O + [CH2]N(C)C | 74.6 |
| C-N | [CH2]C(=O)C=CC(=C)C + C[N]C | 73.8 |
| C-N | C=C(C)C=CC(=O)C[N]C + methyl radical ([CH3]) | 79.0 |
| C-H | [CH]=C(C)C=CC(=O)CN(C)C + hydrogen atom ([H]) | 112.9 |
| C-H | [CH2]C(=C)C=CC(=O)CN(C)C + hydrogen atom ([H]) | 91.0 |
| C-H | C=C(C)[C]=CC(=O)CN(C)C + hydrogen atom ([H]) | 102.5 |
| C-H | C=C(C)C=[C]C(=O)CN(C)C + hydrogen atom ([H]) | 110.2 |
| C-H | C=C(C)C=CC(=O)[CH]N(C)C + hydrogen atom ([H]) | 78.7 |
| C-H | [CH2]N(C)CC(=O)C=CC(=C)C + hydrogen atom ([H]) | 93.0 |

CN(C)C1COC(S)C1

| bond | radicals formed | enthalpy of homolysis (kcal/mol) |
| --- | --- | --- |
| C-N | methyl radical ([CH3]) + C[N]C1COC(S)C1 | 78.3 |
| C-N | C[N]C + SC1C[CH]CO1 | 77.5 |
| C-S | CN(C)C1C[CH]OC1 + sulfanyl radical ([SH]) | 71.1 |
| C-H | [CH2]N(C)C1COC(S)C1 + hydrogen atom ([H]) | 92.1 |
| C-H | CN(C)[C]1COC(S)C1 + hydrogen atom ([H]) | 91.4 |
| C-H | CN(C)C1[CH]OC(S)C1 + hydrogen atom ([H]) | 93.6 |
| C-H | CN(C)C1CO[C](S)C1 + hydrogen atom ([H]) | 91.9 |
| S-H | CN(C)C1COC([S])C1 + hydrogen atom ([H]) | 87.7 |
| C-H | CN(C)C1[CH]C(S)OC1 + hydrogen atom ([H]) | 98.0 |

NC(=O)C1CC(B(O)O)CC1B(O)O

| bond | radicals formed | enthalpy of homolysis (kcal/mol) |
| --- | --- | --- |
| C-N | amino radical ([NH2]) + O=[C]C1CC(B(O)O)CC1B(O)O | 101.5 |
| C-C | N[C]=O + OB(O)C1[CH]CC(B(O)O)C1 | 87.3 |
| C-B | NC(=O)C1C[CH]CC1B(O)O + O[B]O | 98.9 |
| B-O | NC(=O)C1CC([B]O)CC1B(O)O + hydroxyl radical ([OH]) | 150.5 |
| C-B | NC(=O)C1[CH]CC(B(O)O)C1 + O[B]O | 101.7 |
| B-O | NC(=O)C1CC(B(O)O)CC1[B]O + hydroxyl radical ([OH]) | 150.9 |
| N-H | [NH]C(=O)C1CC(B(O)O)CC1B(O)O + hydrogen atom ([H]) | 114.3 |
| C-H | NC(=O)[C]1CC(B(O)O)CC1B(O)O + hydrogen atom ([H]) | 84.0 |
| C-H | NC(=O)C1[CH]C(B(O)O)CC1B(O)O + hydrogen atom ([H]) | 98.9 |
| C-H | NC(=O)C1C[C](B(O)O)CC1B(O)O + hydrogen atom ([H]) | 88.5 |
| O-H | NC(=O)C1CC(B([O])O)CC1B(O)O + hydrogen atom ([H]) | 114.8 |
| C-H | NC(=O)C1CC(B(O)O)[CH]C1B(O)O + hydrogen atom ([H]) | 96.2 |
| C-H | NC(=O)C1CC(B(O)O)C[C]1B(O)O + hydrogen atom ([H]) | 88.7 |
| O-H | NC(=O)C1CC(B(O)O)CC1B([O])O + hydrogen atom ([H]) | 114.6 |

C=CC1CCCC1C1CC1

| bond | radicals formed | enthalpy of homolysis (kcal/mol) |
| --- | --- | --- |
| C-C | vinyl radical ([CH]=C) + [CH]1CCCC1C1CC1 | 97.8 |
| C-C | C=CC1[CH]CCC1 + [CH]1CC1 | 95.8 |
| C-H | [CH]=CC1CCCC1C1CC1 + hydrogen atom ([H]) | 111.5 |
| C-H | C=[C]C1CCCC1C1CC1 + hydrogen atom ([H]) | 107.8 |
| C-H | C=C[C]1CCCC1C1CC1 + hydrogen atom ([H]) | 82.2 |
| C-H | C=CC1[CH]CCC1C1CC1 + hydrogen atom ([H]) | 97.5 |
| C-H | C=CC1C[CH]CC1C1CC1 + hydrogen atom ([H]) | 96.2 |
| C-H | C=CC1CC[CH]C1C1CC1 + hydrogen atom ([H]) | 96.5 |
| C-H | C=CC1CCC[C]1C1CC1 + hydrogen atom ([H]) | 93.1 |
| C-H | C=CC1CCCC1[C]1CC1 + hydrogen atom ([H]) | 106.1 |
| C-H | C=CC1CCCC1C1[CH]C1 + hydrogen atom ([H]) | 108.7 |